Bonds broken and formed (computed, isolated molecules, 298.15 K, bond dissociation enthalpies in kJ/mol, machine-learned potential, ±2 kJ/mol)

CSCNS(=O)(=O)c1cccc(C(N)=O)c1 + OO (hydrogen peroxide) → CSCNS(=O)(=O)c1cccc(O)c1 + NC(=O)O: ΔH -294 kJ/mol
  broken: C-C in CSCNS(=O)(=O)c1cccc(C(N)=O)c1 422, O-O in OO (hydrogen peroxide) 210
  formed: C-O in CSCNS(=O)(=O)c1cccc(O)c1 469, C-O in NC(=O)O 457

N#CCC(=O)SCc1ccncc1 + CCl (chloromethane) → C (methane) + N#CCC(=O)SCc1ccnc(Cl)c1: ΔH -27 kJ/mol
  broken: H-C in N#CCC(=O)SCc1ccncc1 450, C-Cl in CCl (chloromethane) 350
  formed: H-C in C (methane) 438, C-Cl in N#CCC(=O)SCc1ccnc(Cl)c1 389

CN(C)CC#CCF + C (methane) → CCC#CCF + CNC (dimethylamine): ΔH -1 kJ/mol
  broken: C-N in CN(C)CC#CCF 284, C-H in C (methane) 438
  formed: C-C in CCC#CCF 330, N-H in CNC (dimethylamine) 393

C=CCC(=O)OC[N+](=O)[O-] + F (hydrogen fluoride) → C=CCF + O=COC[N+](=O)[O-]: ΔH 83 kJ/mol
  broken: C-C in C=CCC(=O)OC[N+](=O)[O-] 345, F-H in F (hydrogen fluoride) 570
  formed: C-F in C=CCF 407, C-H in O=COC[N+](=O)[O-] 425